**Reaction enthalpies from bond strengths (computed, gas phase, 298.15 K, bond dissociation enthalpies in kJ/mol, ±2 kJ/mol)**

C=Cc1cscc1C1CC1 + BrBr → C=Cc1cscc1Br + BrC1CC1; broken C-C in C=Cc1cscc1C1CC1 476, Br-Br in BrBr 192; formed C-Br in C=Cc1cscc1Br 345, C-Br in BrC1CC1 324; ΔH 668 - 669 = -1 kJ/mol

C=Cc1cscc1CO + [H][H] → C=Cc1ccsc1 + CO; broken C-C in C=Cc1cscc1CO 423, H-H in [H][H] 435; formed C-H in C=Cc1ccsc1 482, C-H in CO 402; ΔH 858 - 884 = -26 kJ/mol